Bonds broken and formed, calculated (gas phase, 298.15 K, bond dissociation enthalpies in kJ/mol, machine-learned potential, ±2 kJ/mol)

CN(C)c1csc(O)n1 + ammonia, N → CN(C)c1csc(N)n1 + water, O
Broken: C-O in CN(C)c1csc(O)n1 473, N-H in ammonia, N 449
Formed: C-N in CN(C)c1csc(N)n1 441, O-H in water, O 496
ΔH = 922 - 937 = -15 kJ/mol

O=[N+]([O-])c1ccc2ccc(O)nc2c1 + water, O → Oc1ccc2ccc(O)nc2c1 + O=[NH+][O-]
Broken: C-N in O=[N+]([O-])c1ccc2ccc(O)nc2c1 305, O-H in water, O 496
Formed: C-O in Oc1ccc2ccc(O)nc2c1 470, N-H in O=[NH+][O-] 294
ΔH = 801 - 764 = 37 kJ/mol